**Deprotonation enthalpies, computed (isolated molecules, 298.15 K, machine-learned potential, ±0.5 kcal/mol)**

**CS(=O)COC(=N)CBr**

ion formed: atom; deprotonation enthalpy (kcal/mol)
[CH2-]S(=O)COC(=N)CBr: C; 362.3
CS(=O)[CH-]OC(=N)CBr: C; 362.4

**O=C(O)c1cc(-c2ccccc2)on1**

O=C([O-])c1cc(-c2ccccc2)on1: O; 334.5

**CN(C)C1CCC(C(=O)O)CC1**

CN(C)C1CCC(C(=O)[O-])CC1: O; 342.6
CN(C)C1CC[C-](C(=O)O)CC1: C; 366.8